# Effects of one substituent, calculated (gas phase, 298.15 K, from a machine-learned potential, ±2 kJ/mol)

## Bond dissociation enthalpy

| substituent | molecule | product | bond dissociation enthalpy (kJ/mol) |
| --- | --- | --- | --- |
| nitroamino | COC(=O)Cc1cccc(N[N+](=O)[O-])c1 | COC(=O)[CH]c1cccc(N[N+](=O)[O-])c1 + [H] | 351.6 |
| 2-furyl | COC(=O)Cc1cccc(-c2ccco2)c1 | COC(=O)[CH]c1cccc(-c2ccco2)c1 + [H] | 351.8 |
| diazomethyl | COC(=O)Cc1cccc(C=[N+]=[N-])c1 | COC(=O)[CH]c1cccc(C=[N+]=[N-])c1 + [H] | 352.0 |
| H | COC(=O)Cc1ccccc1 | COC(=O)[CH]c1ccccc1 + [H] | 352.3 |
| 4-methylphenyl | COC(=O)Cc1cccc(-c2ccc(C)cc2)c1 | COC(=O)[CH]c1cccc(-c2ccc(C)cc2)c1 + [H] | 353.0 |
| hydroperoxy | COC(=O)Cc1cccc(OO)c1 | COC(=O)[CH]c1cccc(OO)c1 + [H] | 353.2 |
| dimethoxyphosphoryl | COC(=O)Cc1cccc(P(=O)(OC)OC)c1 | COC(=O)[CH]c1cccc(P(=O)(OC)OC)c1 + [H] | 354.0 |
| nitrooxy | COC(=O)Cc1cccc(O[N+](=O)[O-])c1 | COC(=O)[CH]c1cccc(O[N+](=O)[O-])c1 + [H] | 354.0 |
| methylperoxy | COOc1cccc(CC(=O)OC)c1 | COOc1cccc([CH]C(=O)OC)c1 + [H] | 354.3 |
| phosphono | COC(=O)Cc1cccc(P(=O)(O)O)c1 | COC(=O)[CH]c1cccc(P(=O)(O)O)c1 + [H] | 355.6 |
| methylsulfonyloxy | COC(=O)Cc1cccc(OS(C)(=O)=O)c1 | COC(=O)[CH]c1cccc(OS(C)(=O)=O)c1 + [H] | 355.7 |
| azidocarbonyl | COC(=O)Cc1cccc(C(=O)N=[N+]=[N-])c1 | COC(=O)[CH]c1cccc(C(=O)N=[N+]=[N-])c1 + [H] | 358.1 |

| substituent | molecule | product | bond dissociation enthalpy (kJ/mol) |
| --- | --- | --- | --- |
| methyl | CC#CCOC(=O)OCC | CC#CC[O] + CCO[C]=O | 425.6 |
| phenyl | CC#CCOC(=O)OCc1ccccc1 | CC#CC[O] + O=[C]OCc1ccccc1 | 425.7 |
| ethyl | CC#CCOC(=O)OCCC | CC#CC[O] + CCCO[C]=O | 425.8 |
| 2-oxopropyl | CC#CCOC(=O)OCCC(C)=O | CC#CC[O] + CC(=O)CCO[C]=O | 426.3 |
| H | CC#CCOC(=O)OC | CC#CC[O] + CO[C]=O | 426.9 |
| propargyl | C#CCCOC(=O)OCC#CC | C#CCCO[C]=O + CC#CC[O] | 428.4 |
| formyl | CC#CCOC(=O)OCC=O | CC#CC[O] + O=[C]OCC=O | 433.5 |

## Deprotonation enthalpy

| substituent | molecule | product | deprotonation enthalpy (kJ/mol) |
| --- | --- | --- | --- |
| cyano | N#CCS(=O)(=O)NCN | N#CCS(=O)(=O)[N-]CN | 1389.8 |
| carbamoyl | NCNS(=O)(=O)CC(N)=O | NC[N-]S(=O)(=O)CC(N)=O | 1398.2 |
| trifluoromethyl | NCNS(=O)(=O)CC(F)(F)F | NC[N-]S(=O)(=O)CC(F)(F)F | 1401.7 |
| bromo | NCNS(=O)(=O)CBr | NC[N-]S(=O)(=O)CBr | 1402.7 |
| hydroxymethyl | NCNS(=O)(=O)CCO | NC[N-]S(=O)(=O)CCO | 1407.2 |
| formyl | NCNS(=O)(=O)CC=O | NC[N-]S(=O)(=O)CC=O | 1408.3 |
| hydroxy | NCNS(=O)(=O)CO | NC[N-]S(=O)(=O)CO | 1414.7 |
| fluoro | NCNS(=O)(=O)CF | NC[N-]S(=O)(=O)CF | 1415.7 |
| ethynyl | C#CCS(=O)(=O)NCN | C#CCS(=O)(=O)[N-]CN | 1421.6 |
| methylthio | CSCS(=O)(=O)NCN | CSCS(=O)(=O)[N-]CN | 1425.3 |
| benzyl | NCNS(=O)(=O)CCc1ccccc1 | NC[N-]S(=O)(=O)CCc1ccccc1 | 1431.2 |
| methoxy | COCS(=O)(=O)NCN | COCS(=O)(=O)[N-]CN | 1431.3 |
| dimethylamino | CN(C)CS(=O)(=O)NCN | CN(C)CS(=O)(=O)[N-]CN | 1433.7 |
| phenyl | NCNS(=O)(=O)Cc1ccccc1 | NC[N-]S(=O)(=O)Cc1ccccc1 | 1434.6 |
| vinyl | C=CCS(=O)(=O)NCN | C=CCS(=O)(=O)[N-]CN | 1435.6 |
| isopropyl | CC(C)CS(=O)(=O)NCN | CC(C)CS(=O)(=O)[N-]CN | 1437.1 |
| cyclopropyl | NCNS(=O)(=O)CC1CC1 | NC[N-]S(=O)(=O)CC1CC1 | 1437.9 |
| ethyl | CCCS(=O)(=O)NCN | CCCS(=O)(=O)[N-]CN | 1439.9 |
| H | CS(=O)(=O)NCN | CS(=O)(=O)[N-]CN | 1440.3 |
| methyl | CCS(=O)(=O)NCN | CCS(=O)(=O)[N-]CN | 1440.8 |